Vibrations of CC(=S)N(C)C, C4H9NS (calculated, isolated molecules, harmonic)

Harmonic vibrations (cm^-1): 38, 70, 153, 215, 257, 290, 394, 441, 500, 534, 672, 891, 1037, 1045, 1084, 1122, 1166, 1186, 1210, 1335, 1401, 1439, 1454, 1477, 1479, 1493, 1501, 1515, 1520, 1561, 3034, 3036, 3047, 3101, 3103, 3118, 3146, 3176, 3191
Zero-point energy: 338 kJ/mol
Entropy at 298.15 K (vibrations below 60 cm^-1 counted as 60): 367.1 J/(mol K)
Rotational constants (GHz): 4.079, 2.445, 1.574